Computed conformers (isolated molecules, atoms numbered as in the SMILES, hydrogens last, from a machine-learned potential, ±0.4 kJ/mol)

COCCOc1c(N)ncnc1CNC(=O)NC1(N)CCC1:

conformer: shape, relative energy (kJ/mol)
1: C1-O2-C3-C4 180°; O2-C3-C4-O5 62°; C3-C4-O5-C6 69°; C4-O5-C6-C7 -102°; C6-C7-N8-H30 15°; hydrogen bond N8-H···O2 2.10 Å, 0.00
2: C1-O2-C3-C4 89°; O2-C3-C4-O5 71°; C3-C4-O5-C6 -168°; C4-O5-C6-C7 -87°; C6-C7-N8-H30 -28°; hydrogen bond N14-H···O2 2.19 Å; hydrogen bond N17-H···O2 2.17 Å, 16.53
3: C1-O2-C3-C4 177°; O2-C3-C4-O5 175°; C3-C4-O5-C6 172°; C4-O5-C6-C7 91°; C6-C7-N8-H30 22°, 23.71
4: C1-O2-C3-C4 71°; O2-C3-C4-O5 173°; C3-C4-O5-C6 176°; C4-O5-C6-C7 -91°; C6-C7-N8-H30 -166°; hydrogen bond N19-H···N11 2.28 Å, 27.15
5: C1-O2-C3-C4 -75°; O2-C3-C4-O5 -174°; C3-C4-O5-C6 77°; C4-O5-C6-C7 -111°; C6-C7-N8-H30 -165°, 36.64

COCCOc1cnc2cc([C@@H](O)P(C)C)c(C)cc2n1:

1: C1-O2-C3-C4 176°; O2-C3-C4-O5 -68°; C3-C4-O5-C6 -80°; C4-O5-C6-C7 178°; C10-C11-C12-O13 -25°, 0.00
2: C1-O2-C3-C4 83°; O2-C3-C4-O5 -71°; C3-C4-O5-C6 -79°; C4-O5-C6-C7 178°; C10-C11-C12-O13 -26°, 7.47
3: C1-O2-C3-C4 80°; O2-C3-C4-O5 -74°; C3-C4-O5-C6 -80°; C4-O5-C6-C7 179°; C10-C11-C12-O13 -26°, 7.50
4: C1-O2-C3-C4 -180°; O2-C3-C4-O5 -180°; C3-C4-O5-C6 180°; C4-O5-C6-C7 -180°; C10-C11-C12-O13 132°, 7.72
5: C1-O2-C3-C4 68°; O2-C3-C4-O5 57°; C3-C4-O5-C6 79°; C4-O5-C6-C7 -178°; C10-C11-C12-O13 -26°, 9.19

COCCS(=O)(=O)c1nnon1:

1: C1-O2-C3-C4 -172°; O2-C3-C4-S5 68°; C3-C4-S5-O6 42°; C4-S5-C8-N9 -56°, 0.00
2: C1-O2-C3-C4 78°; O2-C3-C4-S5 66°; C3-C4-S5-O6 -179°; C4-S5-C8-N9 116°, 8.49
3: C1-O2-C3-C4 -179°; O2-C3-C4-S5 179°; C3-C4-S5-O6 -38°; C4-S5-C8-N9 -172°, 10.94
4: C1-O2-C3-C4 180°; O2-C3-C4-S5 -180°; C3-C4-S5-O6 -68°; C4-S5-C8-N9 -180°, 12.84
5: C1-O2-C3-C4 81°; O2-C3-C4-S5 -178°; C3-C4-S5-O6 -38°; C4-S5-C8-N9 -169°, 15.18

COCC[Si](C)(C)[C@@]1(Cl)CCCSC[C@@H](C=O)C1:

1: C1-O2-C3-C4 180°; O2-C3-C4-Si5 178°; C3-C4-Si5-C6 151°; C4-Si5-C8-Cl9 164°; C14-C15-C16-O17 120°, 0.00
2: C1-O2-C3-C4 179°; O2-C3-C4-Si5 -179°; C3-C4-Si5-C6 154°; C4-Si5-C8-Cl9 -67°; C14-C15-C16-O17 -2°, 1.30
3: C1-O2-C3-C4 179°; O2-C3-C4-Si5 173°; C3-C4-Si5-C6 173°; C4-Si5-C8-Cl9 166°; C14-C15-C16-O17 4°, 1.95
4: C1-O2-C3-C4 180°; O2-C3-C4-Si5 -177°; C3-C4-Si5-C6 -52°; C4-Si5-C8-Cl9 -180°; C14-C15-C16-O17 138°, 2.26
5: C1-O2-C3-C4 180°; O2-C3-C4-Si5 -175°; C3-C4-Si5-C6 -47°; C4-Si5-C8-Cl9 63°; C14-C15-C16-O17 2°, 3.63